## Calculated dissociation curves (gas phase, molecules kept rigid in the shapes that they have in contact, zero with the same shapes far apart, ±0.4 kJ/mol)

### NCCC=O and c1ccccc1 (benzene), C···C

distance (Å): interaction energy (kJ/mol)
- 2.94: -9
- 3.14: -18
- 3.34: -20
- 3.54: -18
- 3.74: -16
- 4.04: -13
- 4.34: -10
- 4.84: -6
- 5.34: -4
- 6.34: -2
- 7.34: -1
- 9.34: 0

### CSCC(C)=O and c1cc[nH]c1 (pyrrole), S···H

- 2.13: -8
- 2.33: -18
- 2.53: -20
- 2.73: -19
- 2.93: -17
- 3.23: -12
- 3.53: -9
- 4.03: -5
- 4.53: -3
- 5.53: -1
- 6.53: 0
- 8.53: 0

### CC(=O)NC[SiH3] and N (ammonia), H···N

- 1.67: -15
- 1.87: -27
- 2.07: -30
- 2.27: -29
- 2.47: -25
- 2.77: -20
- 3.07: -15
- 3.57: -10
- 4.07: -7
- 5.07: -3
- 6.07: -2
- 8.07: -1

### CC#C[C@@H](C)O and OC=O, O···H

- 1.37: -17
- 1.57: -43
- 1.77: -49
- 1.97: -46
- 2.17: -40
- 2.47: -31
- 2.77: -22
- 3.27: -13
- 3.77: -8
- 4.77: -3
- 5.77: -1
- 7.77: 0

### NC(=O)/C=C/S and C=C (ethylene), S···C

- 3.71: -8
- 3.91: -12
- 4.11: -14
- 4.31: -13
- 4.51: -11
- 4.81: -9
- 5.11: -7
- 5.61: -4
- 6.11: -2
- 7.11: -1
- 8.11: 0
- 10.11: 0

### FC(F)C1=CC1 and N (ammonia), C···N

- 2.79: -6
- 2.99: -14
- 3.19: -15
- 3.39: -14
- 3.59: -13
- 3.89: -10
- 4.19: -7
- 4.69: -5
- 5.19: -3
- 6.19: -1
- 7.19: -1
- 9.19: 0